Bond dissociation enthalpy by substituent, computed (gas phase, 298.15 K, ±2 kJ/mol):

| substituent | molecule | product | bond dissociation enthalpy (kJ/mol) |
| --- | --- | --- | --- |
| methoxy | COc1cccc(NC(=O)CN)c1 | COc1cc[c]c(NC(=O)CN)c1 + [H] | 478 |
| aminomethyl | NCC(=O)Nc1cccc(CN)c1 | NCC(=O)Nc1[c]ccc(CN)c1 + [H] | 475 |
| benzyl | NCC(=O)Nc1cccc(Cc2ccccc2)c1 | NCC(=O)Nc1[c]ccc(Cc2ccccc2)c1 + [H] | 475 |
| amino | NCC(=O)Nc1cccc(N)c1 | NCC(=O)Nc1[c]ccc(N)c1 + [H] | 478 |
| acetyl | CC(=O)c1cccc(NC(=O)CN)c1 | CC(=O)c1cc[c]c(NC(=O)CN)c1 + [H] | 474 |
| vinyl | C=Cc1cccc(NC(=O)CN)c1 | C=Cc1cc[c]c(NC(=O)CN)c1 + [H] | 475 |
| cyano | N#Cc1cccc(NC(=O)CN)c1 | N#Cc1cc[c]c(NC(=O)CN)c1 + [H] | 476 |
| ethynyl | C#Cc1cccc(NC(=O)CN)c1 | C#Cc1cc[c]c(NC(=O)CN)c1 + [H] | 476 |
| fluoro | NCC(=O)Nc1cccc(F)c1 | NCC(=O)Nc1[c]ccc(F)c1 + [H] | 478 |
| ethyl | CCc1cccc(NC(=O)CN)c1 | CCc1cc[c]c(NC(=O)CN)c1 + [H] | 475 |
| carboxy | NCC(=O)Nc1cccc(C(=O)O)c1 | NCC(=O)Nc1[c]ccc(C(=O)O)c1 + [H] | 475 |
| methylsulfonyl | CS(=O)(=O)c1cccc(NC(=O)CN)c1 | CS(=O)(=O)c1cc[c]c(NC(=O)CN)c1 + [H] | 476 |

| substituent | molecule | product | bond dissociation enthalpy (kJ/mol) |
| --- | --- | --- | --- |
| methyl | COC(=O)c1ccc2cccc(C)c2c1 | COC(=O)c1ccc2cc[c]c(C)c2c1 + [H] | 472 |
| tert-butyl | COC(=O)c1ccc2cccc(C(C)(C)C)c2c1 | COC(=O)c1ccc2cc[c]c(C(C)(C)C)c2c1 + [H] | 461 |
| trifluoromethyl | COC(=O)c1ccc2cccc(C(F)(F)F)c2c1 | COC(=O)c1ccc2cc[c]c(C(F)(F)F)c2c1 + [H] | 477 |
| dimethylamino | COC(=O)c1ccc2cccc(N(C)C)c2c1 | COC(=O)c1ccc2cc[c]c(N(C)C)c2c1 + [H] | 470 |
| ethynyl | C#Cc1cccc2ccc(C(=O)OC)cc12 | C#Cc1[c]ccc2ccc(C(=O)OC)cc12 + [H] | 477 |
| methylsulfonyl | COC(=O)c1ccc2cccc(S(C)(=O)=O)c2c1 | COC(=O)c1ccc2cc[c]c(S(C)(=O)=O)c2c1 + [H] | 481 |
| acetoxy | COC(=O)c1ccc2cccc(OC(C)=O)c2c1 | COC(=O)c1ccc2cc[c]c(OC(C)=O)c2c1 + [H] | 481 |
| aminomethyl | COC(=O)c1ccc2cccc(CN)c2c1 | COC(=O)c1ccc2cc[c]c(CN)c2c1 + [H] | 471 |
| hydroxy | COC(=O)c1ccc2cccc(O)c2c1 | COC(=O)c1ccc2cc[c]c(O)c2c1 + [H] | 476 |
| methoxycarbonyl | COC(=O)c1ccc2cccc(C(=O)OC)c2c1 | COC(=O)c1ccc2cc[c]c(C(=O)OC)c2c1 + [H] | 473 |
| amino | COC(=O)c1ccc2cccc(N)c2c1 | COC(=O)c1ccc2cc[c]c(N)c2c1 + [H] | 475 |
| carboxy | COC(=O)c1ccc2cccc(C(=O)O)c2c1 | COC(=O)c1ccc2cc[c]c(C(=O)O)c2c1 + [H] | 474 |